## Reaction thermochemistry (computed, isolated molecules, 298.15 K, ±0.03 eV)

reaction,type,reaction enthalpy (eV),Gibbs energy of reaction (eV)
c1nc(CSc2nnn[nH]2)ns1 + nitric acid (O[N+](=O)[O-]) -> O=[N+]([O-])c1nc(CSc2nnn[nH]2)ns1 + water (O),nitration of the aromatic ring with nitric acid,-0.814,-0.765
c1nc(CSc2nnn[nH]2)ns1 + chlorine (ClCl) -> Clc1nc(CSc2nnn[nH]2)ns1 + hydrogen chloride (Cl),chlorination of the aromatic ring,-1.113,-1.094
c1nc(CSc2nnn[nH]2)ns1 + chlorine (ClCl) -> ClC(Sc1nnn[nH]1)c1ncsn1 + hydrogen chloride (Cl),chlorination of a saturated carbon,-1.013,-0.985
c1nc(CSc2nnn[nH]2)ns1 + hydrogen peroxide (OO) -> O=S(Cc1ncsn1)c1nnn[nH]1 + water (O),oxidation of the sulfur atom with hydrogen peroxide,-1.919,-1.877
c1nc2c([nH]1)C1CCCCC1CC2 + chlorine (ClCl) -> Clc1nc2c([nH]1)C1CCCCC1CC2 + hydrogen chloride (Cl),chlorination of the aromatic ring,-1.216,-1.197
c1nc2c([nH]1)C1CCCCC1CC2 + chlorine (ClCl) -> ClC1CCC2c3[nH]cnc3CCC2C1 + hydrogen chloride (Cl),chlorination of a saturated carbon,-1.361,-1.320
c1nc2c([nH]1)C1CCCCC1CC2 + chlorine (ClCl) -> ClC1CCC2CCc3nc[nH]c3C2C1 + hydrogen chloride (Cl),chlorination of a saturated carbon,-1.387,-1.365
c1nc2c([nH]1)C1CCCCC1CC2 + nitric acid (O[N+](=O)[O-]) -> O=[N+]([O-])c1nc2c([nH]1)C1CCCCC1CC2 + water (O),nitration of the aromatic ring with nitric acid,-1.240,-1.177
c1nc2c([nH]1)CCN2 + chlorine (ClCl) -> Clc1nc2c([nH]1)CCN2 + hydrogen chloride (Cl),chlorination of the aromatic ring,-1.202,-1.183
c1nc2c([nH]1)CCN2 + nitric acid (O[N+](=O)[O-]) -> O=[N+]([O-])c1nc2c([nH]1)CCN2 + water (O),nitration of the aromatic ring with nitric acid,-1.242,-1.181
c1nc2c([nH]1)CCN2 + chlorine (ClCl) -> ClC1Cc2[nH]cnc2N1 + hydrogen chloride (Cl),chlorination of a saturated carbon,-1.466,-1.445
c1nc2c([nH]1)CCN2 + chlorine (ClCl) -> ClC1CNc2nc[nH]c21 + hydrogen chloride (Cl),chlorination of a saturated carbon,-1.359,-1.340
c1nc2c([nH]1)CNCC2 + nitric acid (O[N+](=O)[O-]) -> O=[N+]([O-])c1nc2c([nH]1)CNCC2 + water (O),nitration of the aromatic ring with nitric acid,-1.209,-1.149
c1nc2c([nH]1)CNCC2 + chlorine (ClCl) -> ClC1CNCc2[nH]cnc21 + hydrogen chloride (Cl),chlorination of a saturated carbon,-1.368,-1.343
c1nc2c([nH]1)CNCC2 + chlorine (ClCl) -> Clc1nc2c([nH]1)CNCC2 + hydrogen chloride (Cl),chlorination of the aromatic ring,-1.204,-1.186
c1nc2c([nH]1)CNCC2 + chlorine (ClCl) -> ClC1NCCc2nc[nH]c21 + hydrogen chloride (Cl),chlorination of a saturated carbon,-1.584,-1.564
c1nc2c([nH]1)NC2 + chlorine (ClCl) -> Clc1nc2c([nH]1)NC2 + hydrogen chloride (Cl),chlorination of the aromatic ring,-1.211,-1.190
c1nc2c([nH]1)NC2 + nitric acid (O[N+](=O)[O-]) -> O=[N+]([O-])c1nc2c([nH]1)NC2 + water (O),nitration of the aromatic ring with nitric acid,-1.179,-1.122
c1nc2c([nH]1)NC2 + chlorine (ClCl) -> ClC1Nc2[nH]cnc21 + hydrogen chloride (Cl),chlorination of a saturated carbon,-1.341,-1.322
c1nc2c([nH]1)OCC2 + chlorine (ClCl) -> ClC1Cc2nc[nH]c2O1 + hydrogen chloride (Cl),chlorination of a saturated carbon,-1.351,-1.323
c1nc2c([nH]1)OCC2 + chlorine (ClCl) -> ClC1COc2[nH]cnc21 + hydrogen chloride (Cl),chlorination of a saturated carbon,-1.322,-1.294
c1nc2c([nH]1)OCNC2 + chlorine (ClCl) -> Clc1nc2c([nH]1)OCNC2 + hydrogen chloride (Cl),chlorination of the aromatic ring,-1.187,-1.171
c1nc2c([nH]1)OCNC2 + nitric acid (O[N+](=O)[O-]) -> O=[N+]([O-])c1nc2c([nH]1)OCNC2 + water (O),nitration of the aromatic ring with nitric acid,-1.230,-1.169
c1nc2c([nH]1)OCNC2 + chlorine (ClCl) -> ClC1NCOc2[nH]cnc21 + hydrogen chloride (Cl),chlorination of a saturated carbon,-1.366,-1.345
c1nc2c([nH]1)OCNC2 + chlorine (ClCl) -> ClC1NCc2nc[nH]c2O1 + hydrogen chloride (Cl),chlorination of a saturated carbon,-1.343,-1.317
c1nc2c([nH]1)SCN2CCCC1COCN1 + chlorine (ClCl) -> Clc1nc2c([nH]1)SCN2CCCC1COCN1 + hydrogen chloride (Cl),chlorination of the aromatic ring,-1.176,-1.141
c1nc2c([nH]1)SCN2CCCC1COCN1 + methane (C) -> CCC1COCN1 + CCN1CSc2[nH]cnc21,exchange of groups with methane,0.177,0.021
c1nc2c([nH]1)SCN2CCCC1COCN1 + hydrogen peroxide (OO) -> O=S1CN(CCCC2COCN2)c2nc[nH]c21 + water (O),oxidation of the sulfur atom with hydrogen peroxide,-2.336,-2.301
c1nc2c([nH]1)SCN2CCCC1COCN1 + methane (C) -> CC1COCN1 + CCCN1CSc2[nH]cnc21,exchange of groups with methane,0.167,0.012
c1nc2c([nH]1)SCN2CCCC1COCN1 + chlorine (ClCl) -> ClC(CC1COCN1)CN1CSc2[nH]cnc21 + hydrogen chloride (Cl),chlorination of a saturated carbon,-1.383,-1.352
c1nc2c([nH]1)SCN2CCCC1COCN1 + nitric acid (O[N+](=O)[O-]) -> O=[N+]([O-])c1nc2c([nH]1)SCN2CCCC1COCN1 + water (O),nitration of the aromatic ring with nitric acid,-1.251,-1.177
c1nc2c([nH]1)SCN2CCCC1COCN1 + chlorine (ClCl) -> ClC1NC(CCCN2CSc3[nH]cnc32)CO1 + hydrogen chloride (Cl),chlorination of a saturated carbon,-1.542,-1.489
c1nc2c(o1)CC2 + nitric acid (O[N+](=O)[O-]) -> O=[N+]([O-])c1nc2c(o1)CC2 + water (O),nitration of the aromatic ring with nitric acid,-0.851,-0.799
c1nc2c(o1)CC2 + chlorine (ClCl) -> Clc1nc2c(o1)CC2 + hydrogen chloride (Cl),chlorination of the aromatic ring,-1.114,-1.101
c1nc2c(o1)CC2 + chlorine (ClCl) -> ClC1Cc2ocnc21 + hydrogen chloride (Cl),chlorination of a saturated carbon,-1.248,-1.226
c1nc2c(o1)CC2 + chlorine (ClCl) -> ClC1Cc2ncoc21 + hydrogen chloride (Cl),chlorination of a saturated carbon,-1.236,-1.214
c1nc2c(o1)CCCO2 + nitric acid (O[N+](=O)[O-]) -> O=[N+]([O-])c1nc2c(o1)CCCO2 + water (O),nitration of the aromatic ring with nitric acid,-0.885,-0.834
c1nc2c(o1)CCCO2 + chlorine (ClCl) -> Clc1nc2c(o1)CCCO2 + hydrogen chloride (Cl),chlorination of the aromatic ring,-1.125,-1.106
c1nc2c(o1)CCCO2 + chlorine (ClCl) -> ClC1COc2ncoc2C1 + hydrogen chloride (Cl),chlorination of a saturated carbon,-1.264,-1.243
c1nc2c(o1)CCCO2 + chlorine (ClCl) -> ClC1CCOc2ncoc21 + hydrogen chloride (Cl),chlorination of a saturated carbon,-1.306,-1.283